# Calculated deprotonation enthalpies of O=C(C=CC(O)S)c1ccco1 (isolated molecules, 298.15 K, machine-learned potential, ±0.5 kcal/mol)

ion formed,atom,deprotonation enthalpy (kcal/mol)
O=C(C=CC(O)[S-])c1ccco1,S,335.1